**Enthalpies of homolysis, calculated (isolated molecules, 298.15 K, some bonds left out, ±0.4 kcal/mol)**

C=CC=CON=O:

{"bond": "C-C", "radicals_formed": "vinyl radical ([CH]=C) + [CH]=CON=O", "enthalpy_of_homolysis_kcal_per_mol": 118.7}
{"bond": "C-H", "radicals_formed": "[CH]=CC=CON=O + hydrogen atom ([H])", "enthalpy_of_homolysis_kcal_per_mol": 111.8}
{"bond": "C-H", "radicals_formed": "C=C[C]=CON=O + hydrogen atom ([H])", "enthalpy_of_homolysis_kcal_per_mol": 105.4}
{"bond": "C-H", "radicals_formed": "C=[C]C=CON=O + hydrogen atom ([H])", "enthalpy_of_homolysis_kcal_per_mol": 101.3}
{"bond": "C-O", "radicals_formed": "[CH]=CC=C + [O]N=O", "enthalpy_of_homolysis_kcal_per_mol": 72.9}
{"bond": "N-O", "radicals_formed": "C=CC=C[O] + [N]=O", "enthalpy_of_homolysis_kcal_per_mol": 9.3}

C=CC=CP(=O)(O)O:

{"bond": "O-P", "radicals_formed": "C=CC=C[P](=O)O + hydroxyl radical ([OH])", "enthalpy_of_homolysis_kcal_per_mol": 120.3}
{"bond": "C-C", "radicals_formed": "vinyl radical ([CH]=C) + [CH]=CP(=O)(O)O", "enthalpy_of_homolysis_kcal_per_mol": 116.4}
{"bond": "O-H", "radicals_formed": "C=CC=CP([O])(=O)O + hydrogen atom ([H])", "enthalpy_of_homolysis_kcal_per_mol": 114.7}
{"bond": "C-H", "radicals_formed": "[CH]=CC=CP(=O)(O)O + hydrogen atom ([H])", "enthalpy_of_homolysis_kcal_per_mol": 112.2}
{"bond": "C-H", "radicals_formed": "C=CC=[C]P(=O)(O)O + hydrogen atom ([H])", "enthalpy_of_homolysis_kcal_per_mol": 109.6}
{"bond": "C-P", "radicals_formed": "[CH]=CC=C + O=[P](O)O", "enthalpy_of_homolysis_kcal_per_mol": 103.1}
{"bond": "C-H", "radicals_formed": "C=C[C]=CP(=O)(O)O + hydrogen atom ([H])", "enthalpy_of_homolysis_kcal_per_mol": 102.5}
{"bond": "C-H", "radicals_formed": "C=[C]C=CP(=O)(O)O + hydrogen atom ([H])", "enthalpy_of_homolysis_kcal_per_mol": 100.8}